Calculated electron affinities of radicals (isolated molecules, 298.15 K, machine-learned potential, ±0.4 kcal/mol)

| radical | anion | electron affinity (kcal/mol) |
| --- | --- | --- |
| [CH2]C(=O)SCS | [CH2-]C(=O)SCS | 55.2 |
| CC(=O)SC[S] | CC(=O)SC[S-] | 58.4 |